**Computed bond lengths and angles (isolated molecules, atoms numbered as in the SMILES, hydrogens last)**

N#Cn1ccc(CCO)c1

| bond | length (Å) |
| --- | --- |
| N1#C2 | 1.159 |
| C2-N3 | 1.341 |
| N3:C4 | 1.388 |
| C4:C5 | 1.361 |
| C5:C6 | 1.435 |
| C6-C7 | 1.494 |
| C7-C8 | 1.526 |
| C8-O9 | 1.414 |
| C6:C10 | 1.365 |
| C10:N3 | 1.391 |
| C4-H11 | 1.074 |
| C5-H12 | 1.077 |
| C7-H13 | 1.090 |
| C7-H14 | 1.092 |
| C8-H15 | 1.088 |
| C8-H16 | 1.095 |
| O9-H17 | 0.961 |
| C10-H18 | 1.075 |

| angle | value (degrees) |
| --- | --- |
| N1-C2-N3 | 179.9 |
| C2-N3-C4 | 125.3 |
| C2-N3-C10 | 125.4 |
| C4-N3-C10 | 109.2 |
| N3-C4-C5 | 107.4 |
| C4-C5-C6 | 108.4 |
| C5-C6-C7 | 126.4 |
| C5-C6-C10 | 107.1 |
| C7-C6-C10 | 126.4 |
| C6-C7-C8 | 111.5 |
| C7-C8-O9 | 112.0 |
| C6-C10-N3 | 107.9 |

N#Cn1ccc(CN2CCCCc3nscc32)n1

| bond | length (Å) |
| --- | --- |
| N1#C2 | 1.158 |
| C2-N3 | 1.344 |
| N3:C4 | 1.372 |
| C4:C5 | 1.363 |
| C5:C6 | 1.421 |
| C6-C7 | 1.494 |
| C7-N8 | 1.455 |
| N8-C9 | 1.471 |
| C9-C10 | 1.521 |
| C10-C11 | 1.523 |
| C11-C12 | 1.527 |
| C12-C13 | 1.495 |
| C13:N14 | 1.318 |
| N14:S15 | 1.645 |
| S15:C16 | 1.699 |
| C16:C17 | 1.374 |
| C6:N18 | 1.319 |
| N18:N3 | 1.366 |
| C17-N8 | 1.411 |
| C17:C13 | 1.431 |
| C4-H19 | 1.075 |
| C5-H20 | 1.074 |
| C7-H21 | 1.098 |
| C7-H22 | 1.090 |
| C9-H23 | 1.090 |
| C9-H24 | 1.098 |
| C10-H25 | 1.092 |
| C10-H26 | 1.093 |
| C11-H27 | 1.091 |
| C11-H28 | 1.093 |
| C12-H29 | 1.088 |
| C12-H30 | 1.094 |
| C16-H31 | 1.078 |

| angle | value (degrees) |
| --- | --- |
| N1-C2-N3 | 178.5 |
| C2-N3-C4 | 127.0 |
| C2-N3-N18 | 120.5 |
| C4-N3-N18 | 112.4 |
| N3-C4-C5 | 106.2 |
| C4-C5-C6 | 105.1 |
| C5-C6-C7 | 127.7 |
| C5-C6-N18 | 112.2 |
| C7-C6-N18 | 120.1 |
| C6-C7-N8 | 111.3 |
| C7-N8-C9 | 112.2 |
| C7-N8-C17 | 113.4 |
| C9-N8-C17 | 113.7 |
| N8-C9-C10 | 114.4 |

N#Cn1ccc(NS(=O)(=O)c2ccccn2)c1

| bond | length (Å) |
| --- | --- |
| N1#C2 | 1.159 |
| C2-N3 | 1.341 |
| N3:C4 | 1.386 |
| C4:C5 | 1.362 |
| C5:C6 | 1.429 |
| C6-N7 | 1.410 |
| N7-S8 | 1.640 |
| S8=O9 | 1.425 |
| S8=O10 | 1.422 |
| S8-C11 | 1.781 |
| C11:C12 | 1.386 |
| C12:C13 | 1.390 |
| C13:C14 | 1.387 |
| C14:C15 | 1.392 |
| C15:N16 | 1.333 |
| C6:C17 | 1.365 |
| C17:N3 | 1.391 |
| N16:C11 | 1.330 |
| C4-H18 | 1.074 |
| C5-H19 | 1.076 |
| N7-H20 | 1.011 |
| C12-H21 | 1.079 |
| C13-H22 | 1.080 |
| C14-H23 | 1.080 |
| C15-H24 | 1.082 |
| C17-H25 | 1.073 |

| angle | value (degrees) |
| --- | --- |
| N1-C2-N3 | 179.6 |
| C2-N3-C4 | 125.0 |
| C2-N3-C17 | 125.0 |
| C4-N3-C17 | 109.9 |
| N3-C4-C5 | 107.5 |
| C4-C5-C6 | 107.4 |
| C5-C6-N7 | 124.8 |
| C5-C6-C17 | 108.6 |
| N7-C6-C17 | 126.6 |
| C6-N7-S8 | 119.3 |
| N7-S8-O9 | 108.0 |
| N7-S8-O10 | 105.8 |
| N7-S8-C11 | 104.2 |
| O9-S8-O10 | 122.0 |